Enthalpies of isomers, computed (isolated molecules, 298.15 K, ±0.011 eV)

**C13H16N2O2**

isomer: enthalpy above the lowest of these (eV)
CO/C(Cc1ccc(C#N)cc1)=N/CCCO: 0.000
CO/C(Cc1ccc(C#N)cc1)=N\CCCO: 0.171

**C8H19N3SSi**

C[Si](C)(C)N1CNC[C@@H]2NCS[C@@H]21: 0.000
C[Si](C)(C)N1CNC[C@@H]2NCS[C@H]21: 0.156

**C8H13NO3**

COC(=O)CC(=O)/C=C/CCN: 0.000
COC(=O)CC(=O)/C=C\CCN: 0.087

**C12H14N2O3**

CC(=O)N[C@@H]1CC[C@H]1c1ccc([N+](=O)[O-])cc1: 0.000
CC(=O)N[C@@H]1CC[C@@H]1c1ccc([N+](=O)[O-])cc1: 0.028

**C10H14O2**

C#C/C=C/C(=O)OCC(C)(C)C: 0.000
C#C/C=C\C(=O)OCC(C)(C)C: 0.099

**C15H29N5O2Si**

CNc1[nH]c([Si](C)(C)CNC(=O)[C@@H]2NCNC[C@H]2OC)cc1C: 0.000
CNc1[nH]c([Si](C)(C)CNC(=O)[C@@H]2NCNC[C@@H]2OC)cc1C: 0.184